## Reaction enthalpies from bond strengths (computed, isolated molecules, 298.15 K, bond dissociation enthalpies in kcal/mol, machine-learned potential, ±0.5 kcal/mol)

ClC1CCCCC1 + ClCl -> Cl + ClC1CCCCC1Cl
Broken: H-C in ClC1CCCCC1 98.4, Cl-Cl in ClCl 57.8
Formed: H-Cl in Cl 103.0, C-Cl in ClC1CCCCC1Cl 83.7
ΔH = 156.2 - 186.7 = -30.5 kcal/mol